Calculated proton affinities of N#CCC=Cc1cccc(C(N)=O)c1 (gas phase, 298.15 K, from a machine-learned potential, ±2 kJ/mol)

ion formed: atom, proton affinity (kJ/mol)
N#CCC=Cc1cccc(C(N)=[OH+])c1: O, 928
[NH+]#CCC=Cc1cccc(C(N)=O)c1: N, 803